**Bond dissociation enthalpies (computed, gas phase, 298.15 K, some bonds left out, machine-learned potential, ±3 kJ/mol)**

**C=CC12CNCC(NC)CC1NCN2CN(C)C**

| bond | radicals formed | bond dissociation enthalpy (kJ/mol) |
| --- | --- | --- |
| C-N | C=CC12CNCC(NC)CC1NC[N]2 + [CH2]N(C)C | 293.6 |
| C-N | [CH2]N1CNC2CC(NC)CNCC21C=C + C[N]C | 313.9 |
| C-N | C=CC12CNCC(NC)CC1NCN2C[N]C + methyl radical ([CH3]) | 336.5 |
| C-N | C=CC12CNCC([NH])CC1NCN2CN(C)C + methyl radical ([CH3]) | 338.9 |
| C-N | C=CC12CNC[CH]CC1NCN2CN(C)C + C[NH] | 343.7 |
| C-H | C=CC12CNCC(NC)C[C]1NCN2CN(C)C + hydrogen atom ([H]) | 376.2 |
| C-H | C=CC12CNCC(NC)CC1N[CH]N2CN(C)C + hydrogen atom ([H]) | 379.2 |
| C-H | C=CC12CNCC(NC)CC1NCN2[CH]N(C)C + hydrogen atom ([H]) | 380.1 |
| C-H | C=CC12CNC[C](NC)CC1NCN2CN(C)C + hydrogen atom ([H]) | 381.0 |
| C-C | vinyl radical ([CH]=C) + CNC1CNC[C]2C(C1)NCN2CN(C)C | 382.5 |
| C-H | [CH2]NC1CNCC2(C=C)C(C1)NCN2CN(C)C + hydrogen atom ([H]) | 383.1 |
| C-H | C=CC12[CH]NCC(NC)CC1NCN2CN(C)C + hydrogen atom ([H]) | 385.5 |
| C-H | C=CC12CN[CH]C(NC)CC1NCN2CN(C)C + hydrogen atom ([H]) | 385.9 |
| C-H | [CH2]N(C)CN1CNC2CC(NC)CNCC21C=C + hydrogen atom ([H]) | 386.6 |
| N-H | C=CC12CNCC(NC)CC1[N]CN2CN(C)C + hydrogen atom ([H]) | 389.3 |
| N-H | C=CC12CNCC([N]C)CC1NCN2CN(C)C + hydrogen atom ([H]) | 396.7 |
| N-H | C=CC12C[N]CC(NC)CC1NCN2CN(C)C + hydrogen atom ([H]) | 398.8 |
| C-H | C=CC12CNCC(NC)[CH]C1NCN2CN(C)C + hydrogen atom ([H]) | 408.8 |
| C-H | C=[C]C12CNCC(NC)CC1NCN2CN(C)C + hydrogen atom ([H]) | 442.3 |
| C-H | [CH]=CC12CNCC(NC)CC1NCN2CN(C)C + hydrogen atom ([H]) | 460.2 |

**C=CC1C(C(=O)O)C1(CC(=O)c1ccccc1)Sc1cnno1**

| bond | radicals formed | bond dissociation enthalpy (kJ/mol) |
| --- | --- | --- |
| C-S | C=CC1[C](CC(=O)c2ccccc2)C1C(=O)O + [S]c1cnno1 | 318.4 |
| C-C | [CH2]C1(Sc2cnno2)C(C=C)C1C(=O)O + O=[C]c1ccccc1 | 349.9 |
| C-C | C=CC1[C](Sc2cnno2)C1C(=O)O + [CH2]C(=O)c1ccccc1 | 372.2 |
| C-H | C=CC1C(C(=O)O)C1([CH]C(=O)c1ccccc1)Sc1cnno1 + hydrogen atom ([H]) | 391.9 |
| C-H | C=C[C]1C(C(=O)O)C1(CC(=O)c1ccccc1)Sc1cnno1 + hydrogen atom ([H]) | 401.6 |
| C-C | C=CC1C(C(=O)O)C1(C[C]=O)Sc1cnno1 + phenyl radical ([c]1ccccc1) | 418.2 |
| C-C | C=CC1[CH]C1(CC(=O)c1ccccc1)Sc1cnno1 + O=[C]O | 431.1 |
| C-H | C=CC1[C](C(=O)O)C1(CC(=O)c1ccccc1)Sc1cnno1 + hydrogen atom ([H]) | 445.5 |
| C-H | C=[C]C1C(C(=O)O)C1(CC(=O)c1ccccc1)Sc1cnno1 + hydrogen atom ([H]) | 455.0 |
| C-O | C=CC1C([C]=O)C1(CC(=O)c1ccccc1)Sc1cnno1 + hydroxyl radical ([OH]) | 462.0 |
| O-H | C=CC1C(C([O])=O)C1(CC(=O)c1ccccc1)Sc1cnno1 + hydrogen atom ([H]) | 463.1 |
| C-C | vinyl radical ([CH]=C) + O=C(CC1(Sc2cnno2)[CH]C1C(=O)O)c1ccccc1 | 467.3 |
| C-H | C=CC1C(C(=O)O)C1(CC(=O)c1[c]cccc1)Sc1cnno1 + hydrogen atom ([H]) | 467.7 |
| C-H | [CH]=CC1C(C(=O)O)C1(CC(=O)c1ccccc1)Sc1cnno1 + hydrogen atom ([H]) | 468.1 |
| C-H | C=CC1C(C(=O)O)C1(CC(=O)c1cc[c]cc1)Sc1cnno1 + hydrogen atom ([H]) | 472.1 |
| C-H | C=CC1C(C(=O)O)C1(CC(=O)c1c[c]ccc1)Sc1cnno1 + hydrogen atom ([H]) | 472.9 |
| C-H | C=CC1C(C(=O)O)C1(CC(=O)c1ccccc1)Sc1[c]nno1 + hydrogen atom ([H]) | 511.8 |

**C=CC1C(CN)OCOC1(C(=O)O)C(=O)c1nnon1**

| bond | radicals formed | bond dissociation enthalpy (kJ/mol) |
| --- | --- | --- |
| C-C | C=CC1[C](C(=O)O)OCOC1CN + O=[C]c1nnon1 | 297.0 |
| C-C | C=CC1[CH]OCOC1(C(=O)O)C(=O)c1nnon1 + [CH2]N | 353.5 |
| C-N | [CH2]C1OCOC(C(=O)O)(C(=O)c2nnon2)C1C=C + amino radical ([NH2]) | 367.0 |
| C-H | C=CC1C([CH]N)OCOC1(C(=O)O)C(=O)c1nnon1 + hydrogen atom ([H]) | 386.4 |
| C-H | C=CC1[C](CN)OCOC1(C(=O)O)C(=O)c1nnon1 + hydrogen atom ([H]) | 406.3 |
| C-H | C=CC1C(CN)O[CH]OC1(C(=O)O)C(=O)c1nnon1 + hydrogen atom ([H]) | 413.0 |
| N-H | C=CC1C(C[NH])OCOC1(C(=O)O)C(=O)c1nnon1 + hydrogen atom ([H]) | 423.8 |
| C-C | C=CC1C(CN)OCOC1([C]=O)C(=O)O + [c]1nnon1 | 433.5 |
| C-H | C=[C]C1C(CN)OCOC1(C(=O)O)C(=O)c1nnon1 + hydrogen atom ([H]) | 452.1 |
| C-O | C=CC1C(CN)OCOC1([C]=O)C(=O)c1nnon1 + hydroxyl radical ([OH]) | 452.2 |
| O-H | C=CC1C(CN)OCOC1(C([O])=O)C(=O)c1nnon1 + hydrogen atom ([H]) | 466.5 |
| C-H | [CH]=CC1C(CN)OCOC1(C(=O)O)C(=O)c1nnon1 + hydrogen atom ([H]) | 468.0 |